Enthalpies of isomers (computed, gas phase, 298.15 K, machine-learned potential, ±0.2 kcal/mol):

C8H16O3

isomer,relative enthalpy (kcal/mol)
OC[C@H](O)[C@H](O)CC1CCC1,0.1
OC[C@H](O)[C@@H](O)CC1CCC1,0.0

C11H16N8O3S

isomer,relative enthalpy (kcal/mol)
CCc1c(NOC/C=N/O)cnnc1[C@](S)(OC)c1nnn[nH]1,1.4
CCc1c(NOC/C=N\O)cnnc1[C@](S)(OC)c1nnn[nH]1,0.0

C6H14BNO2

isomer,relative enthalpy (kcal/mol)
CC/C=C\N(C)CB(O)O,5.8
CC/C=C/N(C)CB(O)O,0.0

C10H20N2O

isomer,relative enthalpy (kcal/mol)
OCCCN1CC[C@H]2CCN[C@H]2C1,0.8
OCCCN1CC[C@H]2CCN[C@@H]2C1,0.0